**Enthalpies of isomers (computed, gas phase, 298.15 K)**

C9H9N3O3 (±1 kJ/mol)

isomer: enthalpy above the lowest of these (kJ/mol)
N[C@@H]1NC(=O)[C@@H]1c1ccc([N+](=O)[O-])cc1: 1.5
N[C@@H]1NC(=O)[C@H]1c1ccc([N+](=O)[O-])cc1: 0.0

C9H11NO (±2 kJ/mol)

c1cc(CC[C@@H]2CO2)ccn1: 198.1
C/N=C/COc1ccccc1: 173.0
OC/C=N/Cc1ccccc1: 139.1
OC/N=C/Cc1ccccc1: 133.0
O=CCCCc1ccncc1: 103.8
C/N=C(/O)Cc1ccccc1: 84.6
CC(=O)CCc1ccncc1: 74.8
NC(=O)CCc1ccccc1: 0.0

C8H8O4 (±0.9 kJ/mol)

O=C(O)[C@H]1C=C[C@H](C(=O)O)C=C1: 2.9
O=C(O)[C@H]1C=C[C@@H](C(=O)O)C=C1: 0.0